## Computed isomers (gas phase, 298.15 K)

### C14H10F2 (±0.011 eV)

isomer: ΔH relative to the lowest isomer listed (eV)
Fc1ccc(/C=C/c2cccc(F)c2)cc1: 0.000
Fc1ccc(/C=C\c2cccc(F)c2)cc1: 0.131

### C13H14FN (±0.011 eV)

NC/C=C/C=C/C=C/c1ccc(F)cc1: 0.000
NC/C=C/C=C\C=C\c1ccc(F)cc1: 0.063
NC/C=C/C=C/C=C\c1ccc(F)cc1: 0.100
NC/C=C/C=C\C=C/c1ccc(F)cc1: 0.168

### C8H6N6O3S (±0.03 eV)

O=S(=O)(Nc1cnc2[nH]nnc2n1)c1ccoc1: 0.000
O=S(=O)(Nc1ncno1)c1cccc2n[nH]nc12: 0.154
Cc1ncncc1S(=O)(=O)N(C#N)c1ncon1: 0.651

### C10H19N (±0.009 eV)

N[C@H]1CC[C@H](C2CCC2)CC1: 0.000
N[C@H]1CC[C@@H](C2CCC2)CC1: 0.070

### C10H11ClN6O3 (±0.013 eV)

CC(=O)N[C@@H]1[C@H](NO)OCN1C#Cc1cc(Cl)nnn1: 0.000
CC(=O)N[C@@H]1[C@@H](NO)OCN1C#Cc1cc(Cl)nnn1: 0.059

### C12H18O (±0.01 eV)

C=C/C=C(\C(=O)C1CC1)C(C)(C)C: 0.000
C=C/C=C(/C(=O)C1CC1)C(C)(C)C: 0.159